**(BeO)10 clusters by shape (machine-learned potential, ±0.017 eV), computed**

shape                         neighbours per atom  length × width × height (Å)  energy above the lowest of the shapes tried (eV)
hollow cage                   3.0                  4.5 × 4.4 × 3.3              0.00
stack of 2 rings of 10 atoms  3.0                  4.9 × 4.7 × 1.9              1.12

Lowest (Å):
O (0.68, -0.88, 2.41); Be (-0.51, 0.15, 2.33); Be (1.28, 0.23, 1.51); O (0.28, 1.41, 1.94); Be (-0.28, -1.63, 1.46); O (-1.51, -0.61, 1.42); O (1.69, -0.01, 0.01); O (0.23, -2.38, 0.26); Be (1.26, -1.43, -0.54); Be (-0.23, 2.09, 0.70); Be (1.29, 1.17, -0.95); O (0.71, 2.52, -0.43); Be (-1.73, 0.03, 0.01); O (-1.48, 1.57, -0.15); Be (-0.53, -2.06, -1.03); O (-1.51, -0.88, -1.25); O (0.67, -1.64, -1.96); O (0.27, 0.98, -2.18); Be (-0.27, -0.43, -2.14); Be (-0.49, 1.95, -1.27)